Computed bonds broken and formed (isolated molecules, 298.15 K, bond dissociation enthalpies in kcal/mol, from a machine-learned potential, ±0.5 kcal/mol)

COC(=O)CNC(=O)CF + hydrogen sulfide, S → COC(=O)CS + NC(=O)CF: ΔH 1.8 kcal/mol
  broken: C-N in COC(=O)CNC(=O)CF 96.2, S-H in hydrogen sulfide, S 90.9
  formed: C-S in COC(=O)CS 69.0, N-H in NC(=O)CF 116.3

COC(=O)CNC(=O)CN + water, O → COC(=O)CNC(=O)O + methylamine, CN: ΔH -0.8 kcal/mol
  broken: C-C in COC(=O)CNC(=O)CN 82.7, O-H in water, O 118.6
  formed: C-O in COC(=O)CNC(=O)O 109.4, C-H in methylamine, CN 92.7

COC(=O)CNC(=O)CNC(C)=O + hydrogen, [H][H] → CC(=O)NCC(N)=O + methyl acetate, COC(C)=O: ΔH -13.3 kcal/mol
  broken: N-C in COC(=O)CNC(=O)CNC(C)=O 94.9, H-H in hydrogen, [H][H] 104.1
  formed: N-H in CC(=O)NCC(N)=O 113.8, C-H in methyl acetate, COC(C)=O 98.5